Computed deprotonation enthalpies of CC(C)c1ccccc1OC1CCCCC1O (gas phase, 298.15 K, from a machine-learned potential, ±0.6 kcal/mol)

ion formed,atom,deprotonation enthalpy (kcal/mol)
CC(C)c1ccccc1OC1CCCCC1[O-],O,367.4